**Electron affinities of radicals, calculated (gas phase, 298.15 K, ±0.5 kcal/mol)**

radical             anion                electron affinity (kcal/mol)
[NH]C1CC(=O)N(F)C1  [NH-]C1CC(=O)N(F)C1  39.8
NC1[CH]C(=O)N(F)C1  NC1[CH-]C(=O)N(F)C1  53.3